Reaction thermochemistry, calculated (isolated molecules, 298.15 K, ±0.7 kcal/mol)

{"reaction": "N#Cc1cccc(C(=O)CBr)c1 + methane (C) ⇌ Cc1cccc(C#N)c1 + O=CCBr", "reaction_enthalpy_kcal_per_mol": 8.4}
{"reaction": "N#Cc1cccc(C(=O)CBr)c1 + chlorine (ClCl) ⇌ N#Cc1cccc(C(=O)CBr)c1Cl + hydrogen chloride (Cl)", "reaction_enthalpy_kcal_per_mol": -23.7}
{"reaction": "N#Cc1cccc(C(=O)CBr)c1 + water (O) ⇌ NC(=O)c1cccc(C(=O)CBr)c1", "reaction_enthalpy_kcal_per_mol": -18.8}
{"reaction": "N#Cc1cccc(C(=O)CBr)c1 + chlorine (ClCl) ⇌ N#Cc1cc(Cl)cc(C(=O)CBr)c1 + hydrogen chloride (Cl)", "reaction_enthalpy_kcal_per_mol": -27.5}